**Bonds broken and formed (computed, isolated molecules, 298.15 K, bond dissociation enthalpies in kJ/mol, ±2 kJ/mol)**

CC#CC1C=CCC=C1 + water (O) -> OC1C=CCC=C1 + propyne (C#CC); broken C-C in CC#CC1C=CCC=C1 409, O-H in water (O) 496; formed C-O in OC1C=CCC=C1 299, C-H in propyne (C#CC) 558; ΔH 905 - 857 = 48 kJ/mol